Vibrations (computed, gas phase, harmonic)

**CCCc1nncs1, C5H8N2S**

Harmonic vibrations (cm^-1): 34, 83, 150, 244, 262, 349, 420, 540, 599, 635, 649, 768, 807, 824, 874, 906, 912, 1029, 1041, 1102, 1110, 1207, 1249, 1277, 1296, 1364, 1384, 1426, 1450, 1481, 1495, 1508, 1508, 1519, 3036, 3041, 3052, 3081, 3109, 3117, 3124, 3246
Zero-point energy: 337 kJ/mol
Entropy at 298.15 K (vibrations below 60 cm^-1 counted as 60): 372.1 J/(mol K)
Rotational constants (GHz): 3.322, 1.238, 1.107

**C#C[C@]1(C(C)=O)CCC[C@](CO)(/C(=N/O)SC)CC1, C14H21NO3S**

Harmonic vibrations (cm^-1): 23, 35, 37, 51, 78, 110, 121, 135, 155, 167, 169, 174, 188, 207, 230, 256, 266, 280, 285, 298, 319, 327, 346, 374, 394, 415, 422, 444, 481, 502, 525, 547, 581, 601, 608, 641, 646, 650, 662, 666, 732, 790, 848, 875, 890, 913, 944, 957, 976, 980, 982, 997, 1006, 1020, 1033, 1069, 1082, 1100, 1118, 1122, 1133, 1170, 1186, 1223, 1247, 1263, 1275, 1299, 1311, 1341, 1356, 1362, 1374, 1385, 1388, 1391, 1396, 1398, 1412, 1421, 1467, 1471, 1479, 1486, 1486, 1488, 1494, 1505, 1512, 1514, 1646, 1769, 2163, 3021, 3028, 3028, 3034, 3051, 3055, 3066, 3072, 3073, 3081, 3082, 3096, 3104, 3123, 3132, 3156, 3165, 3188, 3460, 3811, 3834
Zero-point energy: 875 kJ/mol
Entropy at 298.15 K (vibrations below 60 cm^-1 counted as 60): 622.2 J/(mol K)
Rotational constants (GHz): 0.661, 0.200, 0.185

**C#C[C@]1(C(C)=O)CCC[C@@](CO)(/C(=N/O)SC)CC1, C14H21NO3S**

Harmonic vibrations (cm^-1): 32, 42, 54, 59, 84, 91, 122, 142, 144, 165, 169, 177, 198, 221, 240, 258, 270, 280, 304, 318, 350, 357, 364, 388, 398, 418, 458, 490, 515, 530, 544, 563, 571, 616, 628, 636, 644, 655, 661, 690, 731, 763, 804, 868, 896, 907, 933, 949, 962, 980, 985, 1000, 1020, 1022, 1052, 1074, 1088, 1103, 1108, 1127, 1150, 1171, 1191, 1208, 1250, 1268, 1278, 1292, 1310, 1327, 1355, 1358, 1375, 1388, 1389, 1395, 1398, 1399, 1408, 1446, 1467, 1471, 1480, 1486, 1489, 1492, 1497, 1506, 1518, 1528, 1643, 1768, 2163, 3014, 3030, 3038, 3051, 3053, 3060, 3062, 3064, 3073, 3077, 3098, 3108, 3112, 3124, 3141, 3154, 3165, 3184, 3460, 3774, 3833
Zero-point energy: 878 kJ/mol
Entropy at 298.15 K (vibrations below 60 cm^-1 counted as 60): 616.8 J/(mol K)
Rotational constants (GHz): 0.598, 0.222, 0.198

**C#C[C@]1(C(C)=O)CCC[C@@](CO)(/C(=N\O)SC)CC1, C14H21NO3S**

Harmonic vibrations (cm^-1): 37, 39, 51, 62, 98, 104, 122, 143, 156, 171, 184, 207, 209, 218, 242, 246, 258, 271, 289, 307, 313, 332, 359, 384, 395, 443, 450, 468, 476, 490, 500, 526, 546, 590, 612, 648, 650, 654, 670, 676, 745, 804, 838, 871, 896, 912, 922, 939, 970, 982, 992, 993, 1014, 1024, 1045, 1060, 1094, 1099, 1120, 1137, 1145, 1165, 1192, 1234, 1242, 1268, 1283, 1294, 1319, 1342, 1348, 1356, 1362, 1379, 1380, 1391, 1396, 1401, 1408, 1463, 1464, 1467, 1478, 1481, 1485, 1487, 1494, 1503, 1512, 1526, 1635, 1771, 2162, 2995, 3036, 3042, 3044, 3048, 3051, 3058, 3060, 3067, 3077, 3091, 3096, 3102, 3122, 3135, 3157, 3162, 3166, 3458, 3767, 3835
Zero-point energy: 876 kJ/mol
Entropy at 298.15 K (vibrations below 60 cm^-1 counted as 60): 615.7 J/(mol K)
Rotational constants (GHz): 0.520, 0.234, 0.203